Conformers, computed (isolated molecules, atoms numbered as in the SMILES, hydrogens last, machine-learned potential, ±0.4 kJ/mol):

CO[C@@H]1C(=O)NC(=O)[C@H]1B(O)O:

{"conformer": "1", "shape": "C1-O2-C3-C4 -79°; C7-C9-B10-O11 -33°; C9-B10-O11-H19 5°; C9-B10-O12-H20 178°; hydrogen bond O11-H···O8 2.04 Å", "delta_e_kj_per_mol": 0.0}
{"conformer": "2", "shape": "C1-O2-C3-C4 -166°; C7-C9-B10-O11 -30°; C9-B10-O11-H19 5°; C9-B10-O12-H20 179°; hydrogen bond O11-H···O8 2.00 Å", "delta_e_kj_per_mol": 5.3}
{"conformer": "3", "shape": "C1-O2-C3-C4 53°; C7-C9-B10-O11 -21°; C9-B10-O11-H19 2°; C9-B10-O12-H20 1°; hydrogen bond O11-H···O8 2.07 Å", "delta_e_kj_per_mol": 17.2}
{"conformer": "4", "shape": "C1-O2-C3-C4 -77°; C7-C9-B10-O11 66°; C9-B10-O11-H19 -180°; C9-B10-O12-H20 178°", "delta_e_kj_per_mol": 30.6}

CO[C@@H]1C(=O)NC(=O)[C@@H]1C(C)=O:

{"conformer": "1", "shape": "C1-O2-C3-C4 -79°; C7-C9-C10-C11 -27°", "delta_e_kj_per_mol": 0.0}
{"conformer": "2", "shape": "C1-O2-C3-C4 -76°; C7-C9-C10-C11 148°", "delta_e_kj_per_mol": 1.6}

CO[C@@H]1C(=O)NC(=O)[C@H]1C(C)C:

{"conformer": "1", "shape": "C1-O2-C3-C4 -80°; C7-C9-C10-C11 57°", "delta_e_kj_per_mol": 0.0}
{"conformer": "2", "shape": "C1-O2-C3-C4 -75°; C7-C9-C10-C11 53°", "delta_e_kj_per_mol": 3.3}
{"conformer": "3", "shape": "C1-O2-C3-C4 -80°; C7-C9-C10-C11 170°", "delta_e_kj_per_mol": 3.5}
{"conformer": "4", "shape": "C1-O2-C3-C4 51°; C7-C9-C10-C11 58°", "delta_e_kj_per_mol": 8.9}

CO[C@@H]1C(=O)NC(=O)[C@H]1C1CC1:

{"conformer": "1", "shape": "C1-O2-C3-C4 -79°; C7-C9-C10-C11 -159°", "delta_e_kj_per_mol": 0.0}
{"conformer": "2", "shape": "C1-O2-C3-C4 -77°; C7-C9-C10-C11 -39°", "delta_e_kj_per_mol": 1.8}
{"conformer": "3", "shape": "C1-O2-C3-C4 -76°; C7-C9-C10-C11 85°", "delta_e_kj_per_mol": 2.8}
{"conformer": "4", "shape": "C1-O2-C3-C4 -167°; C7-C9-C10-C11 -39°", "delta_e_kj_per_mol": 8.9}
{"conformer": "5", "shape": "C1-O2-C3-C4 -166°; C7-C9-C10-C11 157°", "delta_e_kj_per_mol": 10.3}

CO[C@@H]1C(=O)NC(=O)[C@@H]1CCl:

{"conformer": "1", "shape": "C1-O2-C3-C4 -80°; C7-C9-C10-Cl11 172°", "delta_e_kj_per_mol": 0.0}
{"conformer": "2", "shape": "C1-O2-C3-C4 -76°; C7-C9-C10-Cl11 -55°", "delta_e_kj_per_mol": 4.4}
{"conformer": "3", "shape": "C1-O2-C3-C4 -155°; C7-C9-C10-Cl11 -55°", "delta_e_kj_per_mol": 13.7}

CO[C@@H]1C(=O)NC(=O)[C@H]1CCl:

{"conformer": "1", "shape": "C1-O2-C3-C4 -80°; C7-C9-C10-Cl11 64°", "delta_e_kj_per_mol": 0.0}
{"conformer": "2", "shape": "C1-O2-C3-C4 -82°; C7-C9-C10-Cl11 -180°", "delta_e_kj_per_mol": 5.9}
{"conformer": "3", "shape": "C1-O2-C3-C4 -165°; C7-C9-C10-Cl11 -176°", "delta_e_kj_per_mol": 11.5}
{"conformer": "4", "shape": "C1-O2-C3-C4 -79°; C7-C9-C10-Cl11 -78°", "delta_e_kj_per_mol": 14.9}
{"conformer": "5", "shape": "C1-O2-C3-C4 53°; C7-C9-C10-Cl11 -177°", "delta_e_kj_per_mol": 16.5}